Geometry of CC#C[C@](N)(C#N)COC, C7H10N2O (calculated, gas phase, Å, at the energy minimum)

Rotational constants (GHz): 1.924, 0.750, 0.647

20
CC#C[C@](N)(C#N)COC
C 1.755 0.377 -3.490
C 0.998 0.025 -2.293
C 0.372 -0.275 -1.309
C -0.388 -0.625 -0.103
N 0.067 -1.904 0.427
C -1.838 -0.636 -0.444
N -2.964 -0.682 -0.703
C -0.146 0.441 0.967
O -0.856 0.054 2.113
C -0.709 0.991 3.159
H 2.121 1.400 -3.424
H 2.609 -0.286 -3.608
H 1.128 0.293 -4.375
H -0.095 -2.637 -0.250
H -0.464 -2.115 1.262
H 0.930 0.477 1.160
H -0.485 1.416 0.601
H 0.342 1.105 3.436
H -1.109 1.965 2.867
H -1.267 0.613 4.009